**Computed conformers (gas phase, atoms numbered as in the SMILES, hydrogens last, machine-learned potential, ±0.004 eV)**

CS[C@@H](CO)COC(C)=O:

conformer  shape                                                                                                                        relative energy (eV)
1          C1-S2-C3-C4 164°; S2-C3-C4-O5 -176°; C3-C4-O5-H17 -81°; S2-C3-C6-O7 -57°; C3-C6-O7-C8 -95°; hydrogen bond O5-H···O10 1.94 Å  0.000
2          C1-S2-C3-C4 154°; S2-C3-C4-O5 61°; C3-C4-O5-H17 79°; S2-C3-C6-O7 173°; C3-C6-O7-C8 96°; hydrogen bond O5-H···O10 2.00 Å      0.001
3          C1-S2-C3-C4 151°; S2-C3-C4-O5 -66°; C3-C4-O5-H17 53°; S2-C3-C6-O7 174°; C3-C6-O7-C8 -176°                                    0.055
4          C1-S2-C3-C4 74°; S2-C3-C4-O5 58°; C3-C4-O5-H17 -53°; S2-C3-C6-O7 175°; C3-C6-O7-C8 179°                                      0.059
5          C1-S2-C3-C4 148°; S2-C3-C4-O5 -63°; C3-C4-O5-H17 50°; S2-C3-C6-O7 63°; C3-C6-O7-C8 81°                                       0.078

C=C(C)[C@@H](O)C(=O)CC1CCC1:

conformer  shape                                                                                                                         relative energy (eV)
1          C1-C2-C4-O5 125°; C2-C4-O5-H19 125°; C2-C4-C6-O7 -123°; C4-C6-C8-C9 171°; C6-C8-C9-C10 -175°; hydrogen bond O5-H···O7 1.97 Å  0.000
2          C1-C2-C4-O5 124°; C2-C4-O5-H19 124°; C2-C4-C6-O7 -123°; C4-C6-C8-C9 66°; C6-C8-C9-C10 165°; hydrogen bond O5-H···O7 1.96 Å    0.019
3          C1-C2-C4-O5 125°; C2-C4-O5-H19 119°; C2-C4-C6-O7 -118°; C4-C6-C8-C9 102°; C6-C8-C9-C10 -176°; hydrogen bond O5-H···O7 1.97 Å  0.019
4          C1-C2-C4-O5 126°; C2-C4-O5-H19 125°; C2-C4-C6-O7 -124°; C4-C6-C8-C9 167°; C6-C8-C9-C10 -171°; hydrogen bond O5-H···O7 1.97 Å  0.032
5          C1-C2-C4-O5 127°; C2-C4-O5-H19 116°; C2-C4-C6-O7 -114°; C4-C6-C8-C9 104°; C6-C8-C9-C10 61°; hydrogen bond O5-H···O7 1.97 Å    0.052

C=C[C@@H](Br)C[C@@H](C=C)N(C)C:

conformer  shape                                                                                          relative energy (eV)
1          C1-C2-C3-Br4 -121°; C2-C3-C5-C6 175°; C3-C5-C6-C7 -179°; C5-C6-C7-C8 -126°; C5-C6-N9-C10 162°  0.000
2          C1-C2-C3-Br4 110°; C2-C3-C5-C6 75°; C3-C5-C6-C7 -74°; C5-C6-C7-C8 -102°; C5-C6-N9-C10 57°      0.045
3          C1-C2-C3-Br4 116°; C2-C3-C5-C6 65°; C3-C5-C6-C7 69°; C5-C6-C7-C8 17°; C5-C6-N9-C10 164°        0.070
4          C1-C2-C3-Br4 113°; C2-C3-C5-C6 62°; C3-C5-C6-C7 51°; C5-C6-C7-C8 93°; C5-C6-N9-C10 170°        0.086
5          C1-C2-C3-Br4 115°; C2-C3-C5-C6 173°; C3-C5-C6-C7 139°; C5-C6-C7-C8 -109°; C5-C6-N9-C10 179°    0.093